# Heats of reaction, computed (isolated molecules, 298.15 K, ±0.7 kcal/mol)

reaction	type	heat of reaction (kcal/mol)	ΔG (kcal/mol)
CS(=O)N=CC=CC(C)(C)C + BrBr → CS(=O)N=CC(Br)C(Br)C(C)(C)C	addition of bromine to the C=C bond	-19.6	-7.4
CS(=O)N=CC=CC(C)(C)C + Cl → CS(=O)N=CC(Cl)CC(C)(C)C	addition of hydrogen chloride to the C=C bond	-7.8	3.3
CS(=O)N=CC=CC(C)(C)C + Br → CS(=O)N=CC(Br)CC(C)(C)C	addition of hydrogen bromide to the C=C bond	-9.1	2.1
CS(=O)N=CC=CC(C)(C)C + [H][H] → CS(=O)N=CCCC(C)(C)C	hydrogenation of the C=C bond	-24.0	-15.3